## Computed conformers (gas phase, atoms numbered as in the SMILES, hydrogens last, ±0.4 kJ/mol)

### C(=N/[C@@H]1CC[C@@H]2CCCN[C@@H]2C1)/C1CCCCCC1

conformer  shape                                                                                                                                      ΔE (kJ/mol)
1          C1-N2-C3-C4 -101°; N2-C1-C13-C14 -90°; N2 on C3 equatorial; C7 on C6 axial; N10 on C11 equatorial; C5 on C6 equatorial; C12 on C11 axial   0.00
2          C1-N2-C3-C4 -148°; N2-C1-C13-C14 -138°; N2 on C3 equatorial; C7 on C6 axial; N10 on C11 equatorial; C5 on C6 equatorial; C12 on C11 axial  1.65
3          C1-N2-C3-C4 -153°; N2-C1-C13-C14 -116°                                                                                                     4.72
4          C1-N2-C3-C4 -96°; N2-C1-C13-C14 143°                                                                                                       5.46
5          C1-N2-C3-C4 -148°; N2-C1-C13-C14 98°                                                                                                       5.78

### C(=N/[C@@H]1CC[C@@H]2CCCN[C@H]2C1)/C1CCCCCC1

conformer  shape                                   ΔE (kJ/mol)
1          C1-N2-C3-C4 -155°; N2-C1-C13-C14 112°   0.00
2          C1-N2-C3-C4 -149°; N2-C1-C13-C14 -141°  1.04
3          C1-N2-C3-C4 -119°; N2-C1-C13-C14 57°    1.12
4          C1-N2-C3-C4 -96°; N2-C1-C13-C14 -116°   1.74
5          C1-N2-C3-C4 -91°; N2-C1-C13-C14 127°    3.30

### C(=N/[C@@H]1CC[C@H]2CCCN[C@@H]2C1)/C1CCCCCC1

conformer  shape                                                                                                                                              ΔE (kJ/mol)
1          C1-N2-C3-C4 -90°; N2-C1-C13-C14 136°; N2 on C3 equatorial; C7 on C6 equatorial; N10 on C11 equatorial; C5 on C6 equatorial; C12 on C11 equatorial  0.00
2          C1-N2-C3-C4 65°; N2-C1-C13-C14 117°; N2 on C3 equatorial; C7 on C6 equatorial; N10 on C11 equatorial; C5 on C6 equatorial; C12 on C11 equatorial   1.02
3          C1-N2-C3-C4 -128°; N2-C1-C13-C14 5°; N2 on C3 equatorial; C7 on C6 equatorial; N10 on C11 equatorial; C5 on C6 equatorial; C12 on C11 equatorial   6.54
4          C1-N2-C3-C4 109°; N2-C1-C13-C14 -82°; N2 on C3 equatorial; C7 on C6 equatorial; N10 on C11 equatorial; C5 on C6 equatorial; C12 on C11 equatorial  6.59
5          C1-N2-C3-C4 -90°; N2-C1-C13-C14 135°                                                                                                               11.94

### CC(=O)C(C(=O)O)C(=O)O

conformer  shape                                                                                                                                                        ΔE (kJ/mol)
1          C1-C2-C4-C5 -163°; C2-C4-C5-O6 174°; C4-C5-O7-H15 -3°; C2-C4-C8-O9 -6°; C4-C8-O10-H16 -10°; hydrogen bond O7-H···O3 1.66 Å; hydrogen bond O10-H···O6 1.79 Å  0.00
2          C1-C2-C4-C5 158°; C2-C4-C5-O6 101°; C4-C5-O7-H15 176°; C2-C4-C8-O9 77°; C4-C8-O10-H16 -7°; hydrogen bond O10-H···O6 1.74 Å                                   1.28
3          C1-C2-C4-C5 -154°; C2-C4-C5-O6 152°; C4-C5-O7-H15 12°; C2-C4-C8-O9 -47°; C4-C8-O10-H16 175°; hydrogen bond O7-H···O3 1.72 Å                                  9.42
4          C1-C2-C4-C5 -33°; C2-C4-C5-O6 111°; C4-C5-O7-H15 -177°; C2-C4-C8-O9 160°; C4-C8-O10-H16 9°; hydrogen bond O10-H···O3 1.72 Å                                  10.44
5          C1-C2-C4-C5 -68°; C2-C4-C5-O6 -10°; C4-C5-O7-H15 176°; C2-C4-C8-O9 100°; C4-C8-O10-H16 175°                                                                  11.21

16
CC(=O)C(C(=O)O)C(=O)O conformer 1, 0.00 kJ/mol
C 2.00 -0.83 -0.50
C 1.01 0.29 -0.42
O 1.33 1.45 -0.64
C -0.43 -0.07 -0.11
C -1.51 0.98 -0.41
O -2.67 0.68 -0.27
O -1.13 2.17 -0.80
C -0.57 -0.57 1.35
O 0.39 -0.74 2.05
O -1.81 -0.82 1.74
H 2.02 -1.36 0.45
H 1.68 -1.53 -1.28
H 2.98 -0.43 -0.74
H -0.70 -0.94 -0.72
H -0.14 2.20 -0.79
H -2.43 -0.49 1.07

16
CC(=O)C(C(=O)O)C(=O)O conformer 2, 1.28 kJ/mol
C -1.25 1.86 -0.11
C -0.37 0.77 -0.65
O 0.07 0.75 -1.77
C -0.05 -0.38 0.32
C 0.35 -1.58 -0.50
O 1.48 -1.95 -0.70
O -0.72 -2.19 -1.01
C 1.00 0.13 1.32
O 0.66 0.85 2.22
O 2.26 -0.21 1.11
H -0.92 2.14 0.89
H -1.23 2.71 -0.78
H -2.26 1.47 -0.03
H -0.94 -0.61 0.90
H -0.39 -2.91 -1.57
H 2.30 -0.85 0.37

16
CC(=O)C(C(=O)O)C(=O)O conformer 3, 9.42 kJ/mol
C -1.86 -0.52 0.76
C -0.44 -0.19 1.08
O 0.02 -0.35 2.19
C 0.43 0.42 -0.02
C 1.95 0.19 0.09
O 2.63 0.17 -0.89
O 2.44 0.08 1.32
C 0.01 -0.01 -1.41
O -0.22 -1.14 -1.73
O -0.07 1.03 -2.25
H -1.88 -1.42 0.13
H -2.32 0.28 0.18
H -2.41 -0.69 1.68
H 0.29 1.50 0.07
H 1.69 -0.02 1.94
H -0.27 0.68 -3.13

16
CC(=O)C(C(=O)O)C(=O)O conformer 4, 10.44 kJ/mol
C 0.28 -1.29 -1.55
C 0.57 -0.96 -0.12
O 1.51 -1.46 0.48
C -0.40 -0.01 0.59
C -0.97 1.03 -0.36
O -2.11 1.08 -0.72
O -0.01 1.87 -0.78
C 0.10 0.70 1.86
O -0.45 1.70 2.23
O 1.09 0.13 2.52
H 0.54 -0.43 -2.17
H -0.78 -1.49 -1.69
H 0.87 -2.15 -1.85
H -1.24 -0.63 0.90
H -0.44 2.53 -1.33
H 1.45 -0.61 1.98